Conformers, calculated (isolated molecules, atoms numbered as in the SMILES, hydrogens last, ±0.4 kJ/mol)

COc1ccc([C@H]2CC[C@H](CC(=O)O)C2)cc1:

conformer	shape	energy above the lowest (kJ/mol)
1	C1-O2-C3-C4 1°; C5-C6-C7-C8 116°; C9-C10-C11-C12 67°; C10-C11-C12-O13 17°; C11-C12-O14-H31 -178°	0.0
2	C1-O2-C3-C4 -1°; C5-C6-C7-C8 112°; C9-C10-C11-C12 69°; C10-C11-C12-O13 13°; C11-C12-O14-H31 -178°	0.0
3	C1-O2-C3-C4 0°; C5-C6-C7-C8 -76°; C9-C10-C11-C12 175°; C10-C11-C12-O13 -15°; C11-C12-O14-H31 178°	0.3
4	C1-O2-C3-C4 1°; C5-C6-C7-C8 -66°; C9-C10-C11-C12 69°; C10-C11-C12-O13 13°; C11-C12-O14-H31 -178°	0.7
5	C1-O2-C3-C4 -180°; C5-C6-C7-C8 -66°; C9-C10-C11-C12 59°; C10-C11-C12-O13 -115°; C11-C12-O14-H31 -179°	1.9

COc1ccc([C@H]2CC[C@@H](CC(=O)O)C2)cc1:

conformer	shape	energy above the lowest (kJ/mol)
1	C1-O2-C3-C4 -180°; C5-C6-C7-C8 -55°; C9-C10-C11-C12 -175°; C10-C11-C12-O13 12°; C11-C12-O14-H31 -179°	0.0
2	C1-O2-C3-C4 -179°; C5-C6-C7-C8 -53°; C9-C10-C11-C12 -69°; C10-C11-C12-O13 -13°; C11-C12-O14-H31 178°	0.1
3	C1-O2-C3-C4 -179°; C5-C6-C7-C8 -58°; C9-C10-C11-C12 58°; C10-C11-C12-O13 1°; C11-C12-O14-H31 -180°	0.4
4	C1-O2-C3-C4 0°; C5-C6-C7-C8 -60°; C9-C10-C11-C12 -68°; C10-C11-C12-O13 -10°; C11-C12-O14-H31 178°	0.6
5	C1-O2-C3-C4 180°; C5-C6-C7-C8 125°; C9-C10-C11-C12 -174°; C10-C11-C12-O13 15°; C11-C12-O14-H31 -178°	0.8

COc1ccc([C@H]2CC[C@@H](CC(C)=O)C2)cc1:

conformer	shape	energy above the lowest (kJ/mol)
1	C1-O2-C3-C4 -180°; C5-C6-C7-C8 -54°; C9-C10-C11-C12 -174°; C10-C11-C12-C13 -168°	0.0
2	C1-O2-C3-C4 179°; C5-C6-C7-C8 -53°; C9-C10-C11-C12 -70°; C10-C11-C12-C13 172°	0.2
3	C1-O2-C3-C4 0°; C5-C6-C7-C8 -58°; C9-C10-C11-C12 -67°; C10-C11-C12-C13 173°	0.7
4	C1-O2-C3-C4 -1°; C5-C6-C7-C8 -52°; C9-C10-C11-C12 -174°; C10-C11-C12-C13 -169°	1.1
5	C1-O2-C3-C4 -180°; C5-C6-C7-C8 131°; C9-C10-C11-C12 -68°; C10-C11-C12-C13 172°	1.3

COc1ccc([C@H]2CC[C@@H](CCO)C2)cc1:

conformer	shape	energy above the lowest (kJ/mol)
1	C1-O2-C3-C4 0°; C5-C6-C7-C8 129°; C9-C10-C11-C12 179°; C10-C11-C12-O13 61°; C11-C12-O13-H32 -179°	0.0
2	C1-O2-C3-C4 0°; C5-C6-C7-C8 -60°; C9-C10-C11-C12 -64°; C10-C11-C12-O13 -63°; C11-C12-O13-H32 179°	0.2
3	C1-O2-C3-C4 180°; C5-C6-C7-C8 -60°; C9-C10-C11-C12 -178°; C10-C11-C12-O13 177°; C11-C12-O13-H32 177°	0.9
4	C1-O2-C3-C4 -180°; C5-C6-C7-C8 -60°; C9-C10-C11-C12 -63°; C10-C11-C12-O13 -177°; C11-C12-O13-H32 -60°	1.0
5	C1-O2-C3-C4 179°; C5-C6-C7-C8 130°; C9-C10-C11-C12 -63°; C10-C11-C12-O13 -61°; C11-C12-O13-H32 -178°	1.1